One bond to hydrogen stretched or pressed: calculated positions (nm) and forces (kJ/mol/nm, ±9); atoms in the order of the SMILES, hydrogens last

molecule	bond	relaxed length (nm)	length (nm)	force on H, away from its neighbour (kJ/mol/nm)	energy above the relaxed shape (kJ/mol)
C[C@H](Cc1ccccc1)OO	C1–H14	0.1087	0.1414	-4425	97.1

## C[C@H](Cc1ccccc1)OO

Positions:
C1 -0.0731 -0.1678 -0.1511
C2 -0.0336 -0.0240 -0.1759
C3 -0.0830 0.0712 -0.0672
C4 -0.0117 0.0495 0.0632
C5 -0.0712 -0.0216 0.1673
C6 -0.0031 -0.0445 0.2864
C7 0.1263 0.0035 0.3030
C8 0.1869 0.0747 0.2000
C9 0.1182 0.0976 0.0814
O10 -0.0930 0.0078 -0.3016
O11 -0.0436 0.1391 -0.3398
H12 -0.1817 -0.1766 -0.1473
H13 -0.0355 -0.2324 -0.2302
H14 -0.0200 -0.2112 -0.0275
H15 0.0751 -0.0151 -0.1857
H16 -0.1904 0.0565 -0.0550
H17 -0.0671 0.1733 -0.1020
H18 -0.1720 -0.0591 0.1550
H19 -0.0511 -0.0995 0.3661
H20 0.1793 -0.0139 0.3956
H21 0.2871 0.1131 0.2123
H22 0.1653 0.1541 0.0018
H23 0.0038 0.1154 -0.4203

Forces:
C1 1347 -1128 3063
C2 200 -24 316
C3 -1 24 16
C4 34 32 37
C5 -21 11 12
C6 5 5 2
C7 17 6 9
C8 -21 -12 16
C9 -36 9 -53
O10 -64 -67 -39
O11 4 -5 14
H12 69 -85 246
H13 121 -90 228
H14 -1657 1362 -3870
H15 -17 -8 -3
H16 4 0 -3
H17 -4 -16 1
H18 5 0 -3
H19 -5 0 0
H20 -2 -5 -7
H21 23 6 3
H22 -3 -10 11
H23 2 -7 2